## Computed bond dissociation enthalpies of COC1(C#Cc2cccc3ccncc23)CC2CCCCC2O1 (isolated molecules, 298.15 K, ±0.8 kcal/mol)

bond: radicals formed, bond dissociation enthalpy (kcal/mol)
C-O: C[O] + C(#Cc1cccc2ccncc12)[C]1CC2CCCCC2O1, 72.9
C-O: [CH3] + [O]C1(C#Cc2cccc3ccncc23)CC2CCCCC2O1, 85.6
C-H: COC1(C#Cc2cccc3ccncc23)CC2CCCC[C]2O1 + [H], 95.3
C-H: COC1(C#Cc2cccc3ccncc23)CC2[CH]CCCC2O1 + [H], 97.3
C-H: COC1(C#Cc2cccc3ccncc23)C[C]2CCCCC2O1 + [H], 97.4
C-H: [CH2]OC1(C#Cc2cccc3ccncc23)CC2CCCCC2O1 + [H], 99.1
C-H: COC1(C#Cc2cccc3ccncc23)CC2C[CH]CCC2O1 + [H], 99.3
C-H: COC1(C#Cc2cccc3ccncc23)CC2CCC[CH]C2O1 + [H], 99.6
C-H: COC1(C#Cc2cccc3ccncc23)CC2CC[CH]CC2O1 + [H], 99.7
C-H: COC1(C#Cc2cccc3ccncc23)[CH]C2CCCCC2O1 + [H], 100.8
C-H: COC1(C#Cc2cccc3ccn[c]c23)CC2CCCCC2O1 + [H], 106.8
C-H: COC1(C#Cc2cccc3c[c]ncc23)CC2CCCCC2O1 + [H], 108.2
C-H: COC1(C#Cc2c[c]cc3ccncc23)CC2CCCCC2O1 + [H], 112.8
C-H: COC1(C#Cc2cccc3[c]cncc23)CC2CCCCC2O1 + [H], 113.5
C-H: COC1(C#Cc2cc[c]c3ccncc23)CC2CCCCC2O1 + [H], 113.6
C-H: COC1(C#Cc2[c]ccc3ccncc23)CC2CCCCC2O1 + [H], 114.1
C-C: CO[C]1CC2CCCCC2O1 + [C]#Cc1cccc2ccncc12, 117.7
C-C: [C]#CC1(OC)CC2CCCCC2O1 + [c]1cccc2ccncc12, 141.2